## Computed enthalpies of isomers (isolated molecules, 298.15 K, ±0.3 kcal/mol)

### C3H7NO2S

isomer: ΔH relative to the lowest isomer listed (kcal/mol)
C[S@](=O)[C@H]1O[C@H]1N: 9.1
C[S@](=O)[N@]1C[C@@H]1O: 7.8
CS(=O)(=O)[C@H]1CN1: 0.0

### C10H16N6O3S

CC(=O)N[C@H]1CCN[C@H](C(=O)NCc2nnsn2)[C@H]1O: 1.6
CC(=O)N[C@H]1CCN[C@H](C(=O)NCc2nnsn2)[C@@H]1O: 0.8
CC(=O)N[C@H]1CCN[C@@H](C(=O)NCc2nnsn2)[C@H]1O: 0.2
CC(=O)N[C@H]1CCN[C@@H](C(=O)NCc2nnsn2)[C@@H]1O: 0.0